Reaction enthalpies from bond strengths, calculated (isolated molecules, 298.15 K, bond dissociation enthalpies in kcal/mol, ±0.5 kcal/mol):

N#Cc1ccc(S)nn1 + CCl (chloromethane) → C (methane) + N#Cc1nnc(S)cc1Cl
Broken: H-C in N#Cc1ccc(S)nn1 113.1, C-Cl in CCl (chloromethane) 83.6
Formed: H-C in C (methane) 104.7, C-Cl in N#Cc1nnc(S)cc1Cl 94.3
ΔH = 196.7 - 199.0 = -2.3 kcal/mol